Computed positions (Å) and forces (eV/Å, ±0.009), distorted molecules. Atoms in the order of the SMILES, hydrogens last

# C#C/C=C/C=C/C=C/CCl

Energy above the relaxed shape: 6.94 eV

| atom | x (Å) | y (Å) | z (Å) | Fx (eV/Å) | Fy (eV/Å) | Fz (eV/Å) |
| --- | --- | --- | --- | --- | --- | --- |
| C1 | 2.94 | -1.65 | 4.45 | 1.11 | -0.17 | 1.38 |
| C2 | 2.60 | -1.60 | 3.30 | -0.32 | 0.21 | -0.26 |
| C3 | 2.06 | -1.50 | 2.00 | -1.20 | -0.27 | -1.17 |
| C4 | 1.17 | -0.53 | 1.61 | 9.57 | -18.70 | -16.34 |
| C5 | 0.58 | -0.51 | 0.33 | -3.14 | 1.95 | -3.81 |
| C6 | -0.44 | 0.47 | -0.24 | 5.62 | -4.23 | 1.34 |
| C7 | -0.77 | 0.60 | -1.67 | 2.85 | -6.25 | 3.96 |
| C8 | -1.74 | 1.36 | -2.00 | -1.10 | 6.65 | 2.64 |
| C9 | -2.24 | 1.46 | -3.31 | 2.70 | -4.83 | -2.65 |
| Cl10 | -3.84 | 1.29 | -3.19 | -6.52 | -0.18 | 0.00 |
| H11 | 3.45 | -1.72 | 5.41 | -0.62 | 0.07 | -0.75 |
| H12 | 2.20 | -2.37 | 1.31 | 0.29 | 0.88 | 0.48 |
| H13 | 0.87 | 0.01 | 2.09 | -9.48 | 18.65 | 17.28 |
| H14 | 0.87 | -1.26 | -0.39 | 0.39 | -0.47 | -0.19 |
| H15 | -0.52 | 1.11 | 0.55 | -1.48 | 2.62 | 1.13 |
| H16 | -0.46 | -0.45 | -2.14 | -0.61 | 2.67 | -0.08 |
| H17 | -2.06 | 2.38 | -1.21 | 0.85 | -3.40 | -2.28 |
| H18 | -2.04 | 2.35 | -3.81 | 1.02 | 1.31 | -1.27 |
| H19 | -1.93 | 0.35 | -3.83 | 0.05 | 3.51 | 0.60 |

# CN(/C=C/c1ccco1)CCC#N

Energy above the relaxed shape: 0.37 eV

| atom | x (Å) | y (Å) | z (Å) | Fx (eV/Å) | Fy (eV/Å) | Fz (eV/Å) |
| --- | --- | --- | --- | --- | --- | --- |
| C1 | -0.77 | 2.31 | 0.62 | 1.16 | 1.31 | 1.76 |
| N2 | -1.01 | 0.92 | 0.93 | 1.48 | 0.58 | -0.02 |
| C3 | -0.01 | 0.03 | 0.59 | -0.26 | -0.52 | -0.32 |
| C4 | 1.20 | 0.33 | 0.05 | 0.25 | -1.80 | 0.71 |
| C5 | 2.24 | -0.71 | -0.16 | -1.93 | 0.64 | 0.24 |
| C6 | 3.50 | -0.62 | -0.62 | -0.08 | -1.19 | -0.07 |
| C7 | 3.96 | -1.98 | -0.72 | 0.08 | -0.14 | 0.06 |
| C8 | 2.95 | -2.79 | -0.30 | 0.32 | 1.51 | -0.10 |
| O9 | 1.88 | -2.02 | 0.05 | -0.16 | 0.27 | 0.08 |
| C10 | -2.36 | 0.47 | 0.83 | 0.21 | -0.28 | -0.07 |
| C11 | -2.83 | 0.38 | -0.62 | -1.12 | 0.64 | 0.68 |
| C12 | -4.21 | -0.13 | -0.66 | 3.10 | 1.29 | -0.28 |
| N13 | -5.28 | -0.50 | -0.70 | -2.68 | -0.98 | 0.01 |
| H14 | -1.58 | 2.95 | 1.03 | 0.51 | -0.56 | -0.31 |
| H15 | -0.66 | 2.50 | -0.43 | -0.01 | 0.04 | -0.68 |
| H16 | 0.22 | 2.67 | 1.12 | -1.73 | -0.76 | -0.77 |
| H17 | -0.32 | -1.02 | 0.76 | 0.51 | 0.71 | -0.13 |
| H18 | 1.56 | 1.32 | -0.12 | -0.03 | 0.68 | -0.15 |
| H19 | 3.99 | 0.24 | -0.96 | 0.52 | 0.85 | -0.14 |
| H20 | 4.92 | -2.27 | -1.03 | 0.47 | -0.30 | -0.20 |
| H21 | 2.84 | -3.83 | -0.18 | -0.08 | -0.85 | 0.09 |
| H22 | -2.40 | -0.47 | 1.34 | -0.25 | -0.52 | -0.07 |
| H23 | -2.96 | 1.15 | 1.40 | -0.67 | 0.53 | 0.30 |
| H24 | -2.76 | 1.38 | -1.08 | -0.20 | -0.50 | 0.07 |
| H25 | -2.18 | -0.28 | -1.13 | 0.58 | -0.65 | -0.68 |

# CC(=O)COCP(C)C

Energy above the relaxed shape: 0.37 eV

| atom | x (Å) | y (Å) | z (Å) | Fx (eV/Å) | Fy (eV/Å) | Fz (eV/Å) |
| --- | --- | --- | --- | --- | --- | --- |
| C1 | -1.96 | -1.75 | -0.63 | -1.13 | -3.12 | 0.84 |
| C2 | -2.50 | -0.45 | -0.98 | -0.03 | 1.82 | 0.17 |
| O3 | -3.57 | -0.30 | -1.52 | -0.56 | 0.05 | -0.37 |
| C4 | -1.71 | 0.84 | -0.59 | 0.20 | -2.68 | -0.19 |
| O5 | -0.42 | 0.41 | -0.15 | -0.51 | 1.44 | 0.03 |
| C6 | 0.31 | 1.57 | 0.29 | 1.05 | -1.45 | -0.72 |
| P7 | 2.01 | 1.06 | 0.81 | 0.21 | 1.38 | 0.08 |
| C8 | 1.60 | -0.25 | 1.96 | 0.55 | -1.93 | 0.13 |
| C9 | 2.55 | 0.13 | -0.64 | 0.32 | -0.44 | 0.11 |
| H10 | -2.70 | -2.60 | -0.89 | 1.27 | 1.70 | 0.30 |
| H11 | -1.74 | -1.83 | 0.45 | -0.18 | 0.29 | -0.27 |
| H12 | -1.01 | -1.95 | -1.08 | 0.65 | 0.02 | -0.55 |
| H13 | -1.68 | 1.45 | -1.48 | 0.14 | 0.54 | -0.20 |
| H14 | -2.26 | 1.29 | 0.21 | -0.24 | 0.53 | 0.33 |
| H15 | -0.17 | 2.06 | 1.11 | -0.59 | 0.34 | 0.74 |
| H16 | 0.40 | 2.27 | -0.53 | 0.01 | 0.22 | -0.18 |
| H17 | 0.97 | -1.02 | 1.47 | 0.11 | 0.55 | 0.50 |
| H18 | 2.53 | -0.79 | 2.29 | -0.57 | 0.59 | -0.39 |
| H19 | 1.17 | 0.13 | 2.87 | -0.37 | 0.09 | 0.06 |
| H20 | 3.51 | -0.34 | -0.43 | -0.02 | -0.04 | 0.08 |
| H21 | 2.71 | 0.78 | -1.48 | 0.04 | 0.52 | -0.40 |
| H22 | 1.84 | -0.62 | -0.92 | -0.34 | -0.44 | -0.11 |

# O=C(/C=C\c1ccco1)OCCCl

Energy above the relaxed shape: 2.42 eV

| atom | x (Å) | y (Å) | z (Å) | Fx (eV/Å) | Fy (eV/Å) | Fz (eV/Å) |
| --- | --- | --- | --- | --- | --- | --- |
| O1 | 0.24 | 0.95 | -0.19 | -0.47 | -0.83 | -0.70 |
| C2 | -0.56 | 0.35 | -0.90 | 0.24 | 1.59 | 0.55 |
| C3 | -1.24 | -0.89 | -0.66 | 0.80 | -3.13 | 3.18 |
| C4 | -0.98 | -1.72 | 0.50 | -0.34 | 3.57 | -2.43 |
| C5 | -0.23 | -1.53 | 1.70 | -1.06 | -2.13 | -2.17 |
| C6 | 0.60 | -0.63 | 2.24 | 1.21 | 2.38 | -0.04 |
| C7 | 0.91 | -1.07 | 3.55 | 2.87 | -0.05 | 1.30 |
| C8 | 0.27 | -2.30 | 3.58 | 3.18 | -2.61 | 5.59 |
| O9 | -0.35 | -2.72 | 2.57 | -1.58 | 3.25 | -3.87 |
| O10 | -1.03 | 0.90 | -2.05 | -0.59 | -1.17 | -1.14 |
| C11 | -0.53 | 2.12 | -2.50 | -0.04 | 2.91 | 3.33 |
| C12 | 0.84 | 2.00 | -3.00 | 2.16 | -0.43 | -3.01 |
| Cl13 | 1.51 | 3.70 | -3.67 | -0.86 | -2.08 | 1.07 |
| H14 | -1.95 | -1.28 | -1.39 | 0.39 | 0.38 | 0.28 |
| H15 | -1.60 | -2.55 | 0.61 | -0.89 | -1.52 | -0.31 |
| H16 | 1.00 | 0.28 | 1.71 | -0.94 | -1.42 | 0.87 |
| H17 | 1.88 | -0.67 | 4.25 | -3.51 | -1.32 | -1.90 |
| H18 | 0.39 | -3.22 | 4.25 | 0.06 | 2.03 | -0.04 |
| H19 | -1.22 | 2.62 | -3.21 | 0.35 | -0.68 | 0.59 |
| H20 | -0.42 | 2.75 | -1.50 | -0.53 | -0.53 | -2.08 |
| H21 | 0.91 | 1.32 | -3.89 | -0.29 | 0.93 | 0.58 |
| H22 | 1.57 | 1.54 | -2.32 | -0.15 | 0.85 | 0.34 |